Bonds broken and formed (calculated, gas phase, 298.15 K, bond dissociation enthalpies in kJ/mol, from a machine-learned potential, ±1.9 kJ/mol)

CCCOCCO + hydrogen chloride, Cl -> CCCCl + ethylene glycol, OCCO: ΔH -3.6 kJ/mol
  broken: C-O in CCCOCCO 363.1, Cl-H in hydrogen chloride, Cl 431.1
  formed: C-Cl in CCCCl 356.2, O-H in ethylene glycol, OCCO 441.6